Geometry (calculated, isolated molecules, Å, at the energy minimum)

40
C13H22N2OS2
H 1.4505 3.4502 -0.9951
C 1.0078 1.6234 2.6368
H 1.6108 3.2161 1.3735
H 0.5350 -2.1230 -0.1950
H -1.0182 -4.0806 0.5534
H 0.9330 0.5353 2.6460
H -2.4292 -4.0560 -2.1553
C -0.3795 2.2397 2.8092
C 2.8545 1.7961 -0.9523
S 3.2079 1.5273 0.8317
H -0.2630 3.3281 2.9336
H 1.1006 -0.2140 0.5985
S -0.0390 -4.1597 -2.2321
H -0.8221 -1.9878 -2.9180
H 3.5947 2.4745 -1.3671
H 1.6553 1.9200 3.4623
C -0.2262 -0.2505 -0.9388
C -0.7026 2.4411 0.4082
H 0.9647 2.0781 -2.0042
N 0.5352 0.3596 -0.0034
N -1.2130 1.9023 1.6630
H -2.3989 -1.7823 -0.9214
H 0.9179 -2.0540 -2.6481
C -0.0485 -2.3552 -2.2440
O -0.8724 0.3601 -1.7816
H -0.8533 1.8516 3.7099
C 1.4314 2.3614 -1.0630
C -1.7744 -3.6874 -0.1295
C 1.5647 2.1254 1.3176
H -1.3969 2.2044 -0.3937
H -2.7524 -3.9053 0.3058
H 2.9363 0.8363 -1.4565
H -1.7695 -5.4799 -1.3499
C 0.6572 1.8045 0.1278
C -0.2621 -1.7656 -0.8534
H -0.5558 3.5319 0.4408
C -1.6565 -4.4032 -1.4661
H -1.7449 -1.6985 0.7055
C -1.6172 -2.1773 -0.2672
H -2.1620 2.2127 1.8121

Structure: O=C(N[C@]12CCS[C@@H]1CCNC2)[C@H]1CCCSC1

20
C5H10NO3P
C -1.1689 -1.1228 -1.6244
C -1.8177 -0.1237 0.9060
H -0.4926 -1.7839 -1.0852
C 1.4121 -0.3561 1.4210
H -2.1569 -1.5787 -1.6876
H 0.4321 1.5131 1.5778
H -1.1983 -0.9490 1.2526
N 1.1992 1.2662 -1.4549
O 0.5534 1.1783 -2.6965
C 0.4227 0.9127 -0.4979
H -1.8039 0.6864 1.6338
H 2.1391 -1.1397 2.9500
H -2.8484 -0.4711 0.8330
H -0.7956 -0.9539 -2.6304
H 1.2148 1.5261 -3.2985
H 1.9922 1.5668 0.7783
C 1.0656 0.9969 0.8561
P -1.3471 0.4901 -0.7625
O 1.9223 -0.2436 2.6630
O 1.2757 -1.4140 0.8662

Structure: CP(C)/C(CC(=O)O)=N\O

51
C20H28N2O
N 0.6016 -0.9915 1.4814
C -1.1996 1.2866 -1.2497
H 0.9980 -1.0658 -2.2032
H 2.0767 -2.1670 4.0891
O -3.0971 1.2449 1.0068
C 2.4699 -0.1661 -3.5069
H -0.2981 -2.5524 5.0334
H -2.1009 -1.9735 1.7628
H -1.8517 0.7326 3.1278
C -1.9873 0.7401 1.0542
H 0.7591 2.3298 -5.2028
C -2.4339 1.7105 -1.7494
C 0.3295 -0.8807 3.8380
H -3.4677 2.5350 -3.4264
C -0.0418 -0.1742 2.5256
H -2.5898 -2.7619 4.0711
C -1.5393 0.0421 2.3391
H -0.2406 -2.8951 3.3228
H 2.0373 1.7478 -1.7438
C -0.0379 1.3751 -2.0393
H 2.1475 0.4774 -5.5140
C 1.8253 -0.3542 -2.1373
C 1.3157 0.9558 -1.5228
H 1.3071 0.8653 -0.4385
H -3.3052 1.6468 -1.1209
H 2.2148 -2.3292 1.7055
H 2.6565 -0.6293 1.6735
H -0.2408 0.1939 0.2360
H -3.3959 -1.0177 2.4577
C -2.0175 -1.8467 3.9157
H 0.7213 -0.2236 -4.7729
H 2.5662 -0.7952 -1.4664
C -0.1471 1.8431 -3.3555
C 1.8011 -1.2375 3.5922
C -1.3817 2.2621 -3.8445
H 0.0635 -1.8434 1.3719
C -2.3357 -1.2488 2.5498
H 3.3453 0.4808 -3.3870
C -2.5126 2.2057 -3.0419
H -1.4528 2.6288 -4.8602
H 1.8613 2.4412 -3.8480
C 1.9190 -1.3397 2.0466
C -0.5263 -2.1298 4.0534
H 0.4585 0.8007 2.5028
N -1.0796 0.7325 0.0403
H 2.8453 -1.1296 -3.8584
H 0.2082 -0.2074 4.6889
H -2.3286 -1.1410 4.6916
C 1.0487 1.8427 -4.2714
H 2.4585 -0.4549 3.9687
C 1.5735 0.4348 -4.5858

Structure: O=C(Nc1cccc2c1CCCCC2)[C@H]1CCC[C@H]2CCN[C@H]21

51
C20H28N2O
C -2.0352 0.3452 -1.3711
C 2.0290 -2.3332 -1.8367
H -4.4860 2.4435 1.3599
H -3.3753 0.3374 3.2111
H -2.9860 2.1926 -1.0863
H 0.0430 0.7642 3.0394
H 1.6607 -2.0370 0.8526
O -2.7359 -0.1326 -2.2483
C -3.8874 0.7233 0.2171
H 3.7684 -3.5359 -1.8804
H -1.1373 -0.9471 -3.5890
H 5.3019 -2.1320 -0.8184
C 2.6914 -0.1944 0.4568
C 0.0411 -0.9562 -1.8027
C -1.8133 1.1292 1.9484
C 1.1694 -1.4723 -1.1412
C 4.0244 -0.9337 0.3965
H 2.6244 0.3075 1.4255
C 0.5871 -2.2216 -3.7712
H 4.3249 -1.0057 -1.7410
H -0.1798 2.9364 -0.1998
C 0.1549 2.5588 1.8047
C -4.2867 1.3841 1.5345
H 2.3931 -3.3781 -3.6699
C -1.7935 1.9999 0.6967
H 4.8339 -0.2202 0.5653
H 0.6056 -0.6576 0.7566
H 3.0879 -3.3678 -0.2766
C -0.5899 1.6035 2.7557
H -3.6647 -0.3305 0.4017
H -5.2216 0.9524 1.8908
N -0.7494 -0.0123 -1.1152
H -0.2815 0.5886 -0.4382
H -2.2627 2.9606 0.9600
H -0.0884 3.5972 2.0566
C 1.4767 -1.1158 0.2916
H -3.2112 2.0814 3.2864
C -3.1885 1.2263 2.6070
C -0.2552 -1.3398 -3.1124
C -2.6416 1.3898 -0.4301
H 0.3577 -2.5196 -4.7846
H -0.8835 2.1177 3.6700
H -4.7067 0.7390 -0.4970
H 2.6565 0.5874 -0.3068
N -0.3589 2.2026 0.4750
C 4.3030 -1.6974 -0.8948
C 1.7280 -2.7055 -3.1440
H 1.2367 2.4438 1.8380
H -1.6433 0.0983 1.6286
H 4.0599 -1.6431 1.2298
C 3.3037 -2.8216 -1.2003

Structure: O=C(Nc1cccc2c1CCCCC2)[C@H]1CCC[C@@H]2CCN[C@H]21

51
C20H28N2O
H 5.5605 0.0255 -1.1572
C -2.4086 0.3558 -1.0045
C 4.5899 -1.7165 0.5541
C 3.0122 -3.0339 2.0349
H -4.6688 3.6252 -0.9714
O 0.0627 2.9401 -1.2241
C -0.3571 1.8849 -0.7815
H -4.1713 0.6737 1.3055
H -4.7391 1.5770 -2.2818
H -4.2597 -0.5915 -1.4393
H -2.2107 3.7906 -0.6225
H 2.0095 2.2398 -2.0569
H -2.1265 0.2545 -2.0551
H 1.0107 -1.8798 0.6588
H -2.8652 -1.9755 1.1830
C 2.4430 -0.3514 0.1260
C -1.8472 1.6844 -0.4712
H -1.9811 -1.6191 -0.8135
C -4.7263 1.4859 -1.1923
H -4.9198 -0.8331 0.8077
C 2.3542 -1.6929 2.3349
H -2.2179 -0.4705 1.8087
H 2.2486 -3.8138 1.9907
C -4.0533 -0.1923 0.6546
C 3.8093 -0.5901 -0.0942
H -0.1230 -0.0110 -0.1883
C 3.7996 -3.0126 0.7285
H -4.2103 2.7593 0.4786
C 3.8807 1.2428 -1.6828
H 4.9884 -1.3994 1.5226
N -1.8702 -0.7894 -0.2449
C -3.9306 0.2428 -0.8126
N 0.4145 0.8036 -0.4777
H 3.1218 -3.1239 -0.1209
H 3.6803 -3.2944 2.8591
C 1.6029 -1.0967 1.1475
C -2.7255 -0.9208 0.9558
C 4.5080 0.2181 -0.9943
H 1.6553 -1.8176 3.1638
C -2.6507 2.8691 -0.9972
H 0.8762 -0.3855 1.5427
H 4.4421 1.8585 -2.3715
C -4.1180 2.7558 -0.6110
H 3.1014 -0.9726 2.6735
H -2.5561 2.9070 -2.0862
H 5.4578 -1.9019 -0.0788
H -5.7647 1.3681 -0.8755
H -1.9344 1.6684 0.6226
C 2.5221 1.4626 -1.5164
H 4.4766 -3.8673 0.6987
C 1.8080 0.6601 -0.6289

Structure: O=C(Nc1cccc2c1CCCCC2)[C@H]1CCC[C@@H]2CCN[C@@H]21

28
C10H15NO2
H 1.2951 0.8072 0.3939
C -1.4075 1.4730 -2.3254
C 1.5575 -0.0993 0.9441
H 2.7063 -2.1001 2.2069
H -2.7778 2.4279 -0.9711
N -0.7351 -0.9516 0.5003
C -0.7294 0.5163 -1.4603
H -1.2958 2.6415 -4.0863
C -2.7829 1.9428 -1.9485
H -3.4821 1.1072 -1.8940
C 1.3464 0.2037 2.4020
H 0.9235 -1.3929 -0.6208
H 0.2603 0.2112 -1.7776
H -1.0600 -0.8761 1.4520
H -3.1562 2.6541 -2.6811
H 2.2225 0.9100 3.8884
C -0.8076 1.9291 -3.4371
C -1.2753 0.0082 -0.3377
H 2.0744 -3.8216 2.3622
O 2.4588 0.7063 2.9740
H 0.1827 1.5936 -3.7148
C 0.6842 -1.2497 0.4362
H 2.6141 -0.2889 0.7663
C 0.9441 -2.5627 1.1215
H -2.2639 0.3251 -0.0328
H 0.2228 -3.3358 0.8846
C 1.9601 -2.8354 1.9374
O 0.3207 0.0572 3.0174

Structure: C=C[C@H](CC(=O)O)N/C=C/C(=C)C